Distorted molecules, calculated positions (Å), relaxed positions (Å), forces (kcal/mol/Å, ±0.2) and work on the way back, half of force times distance (kcal/mol). Atoms in the order of the SMILES, hydrogens last

CN(C)[C@@H](CC=O)CP(C)C:

{"atoms": ["C", "N", "C", "C", "C", "C", "O", "C", "P", "C", "C", "H", "H", "H", "H", "H", "H", "H", "H", "H", "H", "H", "H", "H", "H", "H", "H", "H", "H"],
 "positions": [[0.299, -0.663, -2.398], [-0.1, -1.392, -1.211], [0.936, -2.328, -0.812], [-0.556, -0.508, -0.135], [-1.455, -1.208, 0.775], [-2.325, -2.218, 0.215], [-2.476, -3.39, 0.465], [0.542, 0.332, 0.532], [-0.127, 1.753, 1.505], [1.467, 2.461, 2.077], [-0.473, 2.915, 0.123], [-0.499, 0.012, -2.702], [0.476, -1.37, -3.208], [1.218, -0.074, -2.264], [0.609, -2.919, 0.041], [1.122, -3.014, -1.637], [1.886, -1.837, -0.559], [-1.27, 0.17, -0.615], [-0.66, -1.949, 1.503], [-1.852, -0.655, 1.573], [-2.953, -1.723, -0.548], [1.238, 0.72, -0.218], [1.118, -0.294, 1.219], [1.288, 3.432, 2.538], [1.908, 1.809, 2.83], [2.174, 2.583, 1.254], [0.388, 3.021, -0.54], [-1.327, 2.567, -0.456], [-0.728, 3.892, 0.533]],
 "relaxed_positions": [[0.299, -0.663, -2.398], [-0.1, -1.392, -1.211], [0.936, -2.328, -0.812], [-0.556, -0.508, -0.135], [-1.322, -1.331, 0.896], [-2.325, -2.218, 0.215], [-2.476, -3.39, 0.465], [0.542, 0.332, 0.532], [-0.127, 1.753, 1.505], [1.467, 2.461, 2.077], [-0.473, 2.915, 0.123], [-0.499, 0.012, -2.702], [0.476, -1.37, -3.208], [1.218, -0.074, -2.264], [0.609, -2.919, 0.041], [1.122, -3.014, -1.637], [1.886, -1.837, -0.559], [-1.27, 0.17, -0.615], [-0.66, -1.949, 1.503], [-1.852, -0.655, 1.573], [-2.953, -1.723, -0.548], [1.238, 0.72, -0.218], [1.118, -0.294, 1.219], [1.288, 3.432, 2.538], [1.908, 1.809, 2.83], [2.174, 2.583, 1.254], [0.388, 3.021, -0.54], [-1.327, 2.567, -0.456], [-0.728, 3.892, 0.533]],
 "forces": [[0.0, 1.2, -0.5], [-1.4, -2.4, 3.2], [0.2, -1.1, 0.5], [-4.8, 34.0, -39.0], [114.2, -108.9, 107.5], [-43.7, 4.8, -39.0], [12.0, 8.0, 9.0], [-4.7, -3.4, 4.1], [0.1, 0.4, 0.0], [-0.1, -0.2, 0.0], [0.2, -0.5, 0.4], [0.0, -0.2, 0.1], [0.0, -0.3, 0.2], [-0.1, -0.3, 0.1], [-0.2, 0.3, 0.4], [-0.1, 0.3, -0.1], [-0.1, 0.1, 0.0], [8.5, 11.1, -13.7], [-44.6, 41.3, -37.6], [-23.8, 27.1, 14.4], [-9.4, -9.7, -9.6], [-1.5, -1.1, -0.7], [-0.6, -0.8, 0.5], [0.0, 0.0, 0.0], [0.0, 0.0, 0.0], [0.0, 0.1, 0.0], [-0.1, 0.0, 0.0], [-0.1, 0.0, -0.2], [0.0, 0.3, 0.1]],
 "work": [[0.0], [0.0], [0.0], [0.0], [20.8], [0.0], [0.0], [0.0], [0.0], [0.0], [0.0], [0.0], [0.0], [0.0], [0.0], [0.0], [0.0], [0.0], [0.0], [0.0], [0.0], [0.0], [0.0], [0.0], [0.0], [0.0], [0.0], [0.0], [0.0]]}

Sum of the work: 20.8 kcal/mol. Energy above the relaxed shape: 24.1 kcal/mol

C=CCO[SiH2]C1CC1:

{"atoms": ["C", "C", "C", "O", "Si", "C", "C", "C", "H", "H", "H", "H", "H", "H", "H", "H", "H", "H", "H", "H"],
 "positions": [[1.32, -0.48, 2.524], [0.598, -1.491, 2.562], [-0.568, -1.716, 1.243], [-0.276, -0.657, 0.259], [-1.383, -0.512, -1.143], [-0.492, 1.055, -2.025], [1.089, 1.174, -1.926], [-0.103, 2.123, -1.21], [1.95, -0.371, 3.344], [1.251, 0.299, 1.597], [0.27, -2.222, 3.088], [-1.544, -1.491, 1.426], [-0.295, -2.685, 0.794], [-1.087, -1.745, -1.662], [-2.672, -0.322, -0.937], [-0.932, 1.091, -2.924], [1.166, 1.589, -2.784], [1.501, 0.61, -1.346], [-0.102, 2.026, -0.144], [-0.259, 3.109, -1.465]],
 "relaxed_positions": [[1.294, -0.443, 2.55], [0.424, -1.44, 2.42], [-0.495, -1.616, 1.255], [-0.308, -0.589, 0.306], [-1.208, -0.475, -1.062], [-0.527, 0.968, -1.967], [0.96, 1.256, -1.887], [-0.003, 2.155, -1.183], [1.929, -0.371, 3.42], [1.381, 0.316, 1.785], [0.339, -2.199, 3.189], [-1.532, -1.619, 1.611], [-0.312, -2.593, 0.793], [-1.098, -1.73, -1.843], [-2.636, -0.293, -0.711], [-0.99, 1.215, -2.915], [1.44, 1.628, -2.779], [1.563, 0.597, -1.28], [-0.042, 2.098, -0.104], [-0.176, 3.136, -1.596]],
 "forces": [[51.9, 120.6, -57.1], [-138.5, -11.4, -165.2], [128.2, 44.0, -19.0], [-40.9, -5.1, -23.8], [171.1, 58.3, 39.6], [-10.4, -129.4, 78.8], [-238.9, 136.7, -14.1], [59.1, -13.0, 27.0], [33.3, 21.9, 23.0], [7.0, -47.3, 57.4], [-13.2, -100.9, 105.2], [-61.7, -12.5, 38.4], [-14.7, 4.2, 7.1], [-0.2, -49.3, -36.3], [-91.7, 13.3, 21.5], [-24.8, 25.8, -78.7], [65.8, 52.1, -124.3], [119.7, -142.9, 134.8], [-3.2, -10.4, 9.8], [2.0, 45.5, -23.9]],
 "work": [[0.8], [23.5], [6.8], [-0.1], [17.7], [8.1], [20.7], [3.1], [0.5], [5.4], [3.7], [4.0], [0.3], [2.9], [1.0], [2.0], [9.7], [9.1], [-0.3], [2.3]]}

Sum of the work: 121.2 kcal/mol. Energy above the relaxed shape: 134.2 kcal/mol